Geometry (calculated, isolated molecules, Å, at the energy minimum)

C[C@H]1CC[C@H]([C@H](C)NO)[C@H]2CCCC[C@H]2C1, C14H27NO:

Rotational constants (GHz): 0.579, 0.424, 0.278

43
C[C@H]1CC[C@H]([C@H](C)NO)[C@H]2CCCC[C@H]2C1 C14H27NO
C -1.16 -0.64 -3.87
C -1.24 -0.49 -2.36
C -0.73 -1.75 -1.69
C -0.67 -1.73 -0.17
C 0.47 -0.88 0.41
C 0.98 -1.47 1.74
C 1.82 -2.72 1.54
N -0.17 -1.68 2.63
O 0.35 -2.09 3.91
C 0.11 0.60 0.61
C 1.36 1.48 0.75
C 1.00 2.82 1.40
C -0.41 3.27 1.00
C -0.72 2.77 -0.41
C -0.80 1.23 -0.47
C -0.52 0.78 -1.91
H -1.68 -1.53 -4.21
H -1.59 0.22 -4.38
H -0.11 -0.72 -4.19
H -2.30 -0.37 -2.09
H 0.28 -1.97 -2.07
H -1.36 -2.59 -2.01
H -0.55 -2.76 0.16
H -1.63 -1.40 0.24
H 1.31 -0.94 -0.29
H 1.59 -0.72 2.24
H 1.28 -3.48 0.97
H 2.10 -3.15 2.50
H 2.73 -2.49 0.99
H -0.67 -2.50 2.31
H -0.02 -1.43 4.50
H -0.44 0.65 1.56
H 1.78 1.64 -0.25
H 2.13 0.98 1.33
H 1.73 3.58 1.11
H 1.06 2.73 2.49
H -0.49 4.36 1.05
H -1.15 2.87 1.69
H -1.64 3.20 -0.79
H 0.08 3.11 -1.08
H -1.84 0.95 -0.24
H -0.83 1.59 -2.58
H 0.56 0.67 -2.07

C[C@H]1CC[C@H]([C@H](C)NO)[C@@H]2CCCC[C@@H]2C1, C14H27NO:

Rotational constants (GHz): 0.601, 0.433, 0.334

43
C[C@H]1CC[C@H]([C@H](C)NO)[C@@H]2CCCC[C@@H]2C1 C14H27NO
C -1.89 0.45 3.40
C -1.02 0.23 2.16
C -0.59 -1.24 2.11
C 0.42 -1.63 1.03
C 0.01 -1.24 -0.39
C 0.64 -2.19 -1.42
C 2.15 -2.05 -1.60
N 0.04 -1.98 -2.74
O -1.29 -2.54 -2.71
C 0.22 0.24 -0.72
C 1.51 0.87 -0.17
C 1.80 2.19 -0.89
C 0.50 2.98 -1.14
C -0.57 2.59 -0.13
C -0.99 1.12 -0.31
C -1.80 0.66 0.91
H -2.17 1.50 3.50
H -1.37 0.14 4.31
H -2.81 -0.13 3.32
H -0.13 0.86 2.27
H -0.19 -1.52 3.08
H -1.50 -1.84 1.97
H 1.39 -1.20 1.27
H 0.55 -2.71 1.08
H -1.06 -1.45 -0.48
H 0.42 -3.21 -1.09
H 2.52 -2.84 -2.26
H 2.66 -2.14 -0.65
H 2.40 -1.09 -2.05
H 0.53 -2.58 -3.40
H -1.83 -1.79 -2.99
H 0.30 0.30 -1.81
H 1.42 1.05 0.90
H 2.36 0.20 -0.29
H 2.48 2.79 -0.29
H 2.30 1.99 -1.84
H 0.12 2.77 -2.15
H 0.69 4.05 -1.11
H -1.45 3.23 -0.22
H -0.18 2.74 0.88
H -1.69 1.10 -1.16
H -2.46 -0.17 0.63
H -2.46 1.49 1.18